Enthalpies of isomers, computed (gas phase, 298.15 K):

C8H17NO2S2 (±0.2 kcal/mol)

isomer	relative enthalpy (kcal/mol)
CN[C@H]1[C@@H](S)CCC[C@@H]1S(C)(=O)=O	0.0
CN[C@H]1[C@H](S)CCC[C@H]1S(C)(=O)=O	0.5
CN[C@@H]1[C@@H](S(C)(=O)=O)CCC[C@H]1S	0.7
CN[C@H]1[C@@H](S(C)(=O)=O)CCC[C@H]1S	1.3

C12H16O2 (±0.6 kcal/mol)

isomer	relative enthalpy (kcal/mol)
O[C@H]1CCC[C@@H](Cc2ccccc2)O1	0.0
CC(=O)C[C@H](CCO)c1ccccc1	2.9
OC[C@H]1CCC[C@@H](c2ccccc2)O1	5.9
CO[C@H]1CCC[C@H](c2ccccc2)O1	10.5
OC[C@H]1C[C@@H](Cc2ccccc2)CO1	10.9
CC(=O)CCOCc1ccc(C)cc1	10.9
OC[C@H]1CO[C@@H](Cc2ccccc2)C1	12.0
CC(C)[C@H]1CC[C@H](c2ccco2)C1=O	13.3
CO[C@H]1C[C@H](Cc2ccccc2)CO1	14.6
CO[C@H]1CO[C@H](Cc2ccccc2)C1	20.9
c1ccc(OCOCC2CCC2)cc1	37.0
C=C/C=C(/C(=O)CC(C)=O)C1CCC1	44.9

C6H9NO4 (±0.2 kcal/mol)

isomer	relative enthalpy (kcal/mol)
COCOC(=O)/C=C/C(N)=O	0.0
COCOC(=O)/C=C\C(N)=O	1.9

C7H10N2O (±0.5 kcal/mol)

isomer	relative enthalpy (kcal/mol)
CCCC(=O)/N=C/CC#N	0.0
CC#CCC(=O)/N=C/CN	34.0

C15H13NO (±0.3 kcal/mol)

isomer	relative enthalpy (kcal/mol)
O=C[C@H](/C=C/c1ccncc1)c1ccccc1	0.0
O=C[C@H](/C=C\c1ccncc1)c1ccccc1	1.7

C10H15N3O3S2 (±0.3 kcal/mol)

isomer	relative enthalpy (kcal/mol)
O=C(NC[C@H](Cc1cnsc1)NO)[C@@H]1CSCO1	0.0
O=C(NC[C@H](Cc1cnsc1)NO)[C@H]1CSCO1	1.9

C12H11F3N2O (±0.8 kcal/mol)

isomer	relative enthalpy (kcal/mol)
CC(=O)C[C@](N)(C#N)c1ccc(C(F)(F)F)cc1	0.0
COCc1cc(-c2ccc(C(F)(F)F)cc2)[nH]n1	16.0

C7H14O (±0.18 kcal/mol)

isomer	relative enthalpy (kcal/mol)
CC[C@H]1CO[C@@H](C)C1	0.0
CC[C@H]1CO[C@H](C)C1	0.1